## Deprotonation enthalpies of NC(=O)CN=CCO (computed, isolated molecules, 298.15 K, ±1.9 kJ/mol)

ion formed        atom  deprotonation enthalpy (kJ/mol)
[NH-]C(=O)CN=CCO  N     1471
NC(=O)[CH-]N=CCO  C     1484
NC(=O)CN=CC[O-]   O     1496